Computed deprotonation enthalpies (gas phase, 298.15 K, ±2 kJ/mol):

C=CCOC=CCC#N:

ion formed        atom  deprotonation enthalpy (kJ/mol)
C=CCOC=C[CH-]C#N  C     1491.3

CC(=O)c1cncc(CO)c1:

ion formed               atom  deprotonation enthalpy (kJ/mol)
[CH2-]C(=O)c1cncc(CO)c1  C     1485.0
CC(=O)c1cncc(C[O-])c1    O     1498.8

CSC1CCN(S(C)(=O)=O)C(=O)C1:

ion formed                      atom  deprotonation enthalpy (kJ/mol)
CSC1[CH-]C(=O)N(S(C)(=O)=O)CC1  C     1456.1
[CH2-]S(=O)(=O)N1CCC(SC)CC1=O   C     1498.4

COCC(=O)Nc1cccc(C(=O)O)c1:

ion formed                     atom  deprotonation enthalpy (kJ/mol)
COCC(=O)Nc1cccc(C(=O)[O-])c1   O     1411.7
COCC(=O)[N-]c1cccc(C(=O)O)c1   N     1438.0
CO[CH-]C(=O)Nc1cccc(C(=O)O)c1  C     1524.9

CC(=O)NC(F)Cl:

ion formed          atom  deprotonation enthalpy (kJ/mol)
CC(=O)[N-]C(F)Cl    N     1420.6
[CH2-]C(=O)NC(F)Cl  C     1504.5

ONC1CCNCC1:

ion formed     atom  deprotonation enthalpy (kJ/mol)
[O-]NC1CCNCC1  O     1575.2
O[N-]C1CCNCC1  N     1612.3
ONC1CC[N-]CC1  N     1618.7

C=CCOP(=O)(O)O:

ion formed         atom  deprotonation enthalpy (kJ/mol)
C=CCOP(=O)([O-])O  O     1368.5

Nc1ccc(C2CC3CCCC2C3)cc1:

ion formed                   atom  deprotonation enthalpy (kJ/mol)
[NH-]c1ccc(C2CC3CCCC2C3)cc1  N     1534.4

C[Si](C)(C)COS(C)(=O)=O:

ion formed                    atom  deprotonation enthalpy (kJ/mol)
[CH2-]S(=O)(=O)OC[Si](C)(C)C  C     1515.2

C#CCCC(Cl)CF:

ion formed       atom  deprotonation enthalpy (kJ/mol)
[C-]#CCCC(Cl)CF  C     1551.5